Deprotonation enthalpies (calculated, gas phase, 298.15 K, from a machine-learned potential, ±2 kJ/mol)

CC(=O)Oc1cccc(F)c1

ion formed: atom; deprotonation enthalpy (kJ/mol)
- [CH2-]C(=O)Oc1cccc(F)c1: C; 1500

CC(=O)Oc1cccc(N)c1

- CC(=O)Oc1cccc([NH-])c1: N; 1504
- [CH2-]C(=O)Oc1cccc(N)c1: C; 1518

CC(=O)Oc1cccc(S)c1

- CC(=O)Oc1cccc([S-])c1: S; 1398
- [CH2-]C(=O)Oc1cccc(S)c1: C; 1500

CC(=O)Oc1cccc([N+](=O)[O-])c1

- [CH2-]C(=O)Oc1cccc([N+](=O)[O-])c1: C; 1475